**Electron affinities of radicals (computed, gas phase, 298.15 K, ±0.5 kcal/mol)**

radical	anion	electron affinity (kcal/mol)
Cc1ncnc(Cl)c1[O]	Cc1ncnc(Cl)c1[O-]	70.6
c1nc2c(o1)[N]C2	c1nc2c(o1)[N-]C2	35.8
CC(C)c1ccc(C[NH])nn1	CC(C)c1ccc(C[NH-])nn1	29.7
CC(CN)CC[O]	CC(CN)CC[O-]	51.5
[CH2]S(=O)CCC#N	[CH2-]S(=O)CCC#N	51.5
CS(=O)[CH]CC#N	CS(=O)[CH-]CC#N	49.2
CS(=O)C[CH]C#N	CS(=O)C[CH-]C#N	51.6
[NH]CC1NC(=O)C1OC(F)(F)F	[NH-]CC1NC(=O)C1OC(F)(F)F	39.1
NCC1[N]C(=O)C1OC(F)(F)F	NCC1[N-]C(=O)C1OC(F)(F)F	79.8
NCC1NC(=O)[C]1OC(F)(F)F	NCC1NC(=O)[C-]1OC(F)(F)F	56.5
FC(F)C1=NN=C[N]1	FC(F)c1nnc[n-]1	92.6